Torsional profiles (calculated, gas phase, the rest relaxed at each angle, atoms numbered as in the SMILES, hydrogens last, machine-learned potential, ±0.1 kcal/mol)

**Oc1cc[nH]n1**

H7-O1-C2-C3 angle (degrees)  energy (kcal/mol)
-150                         1.1
-120                         3.3
-90                          4.6
-60                          4.4
-30                          3.6
0                            3.2
30                           3.6
60                           4.4
90                           4.6
120                          3.3
150                          1.1
180                          0.0

**Clc1ccc([C@@H]2CO2)cc1**

C4-C5-C6-C7 angle (degrees)  energy (kcal/mol)
-150                         0.4
-120                         0.1
-90                          1.1
-60                          2.2
-30                          2.4
0                            2.0
30                           0.4
60                           0.1
90                           1.1
120                          2.2
150                          2.4
180                          1.9